Reaction enthalpies from bond strengths (calculated, isolated molecules, 298.15 K, bond dissociation enthalpies in kJ/mol, ±2 kJ/mol):

CCN + OO -> O + CCNO: ΔH -134.7 kJ/mol
  broken: H-N in CCN 416.2, O-O in OO 209.5
  formed: H-O in O 496.4, N-O in CCNO 264.0

O=C(O)C(=O)CC(F)F + OO -> O=C(O)C(=O)O + OCC(F)F: ΔH -289.1 kJ/mol
  broken: C-C in O=C(O)C(=O)CC(F)F 364.4, O-O in OO 209.5
  formed: C-O in O=C(O)C(=O)O 462.3, C-O in OCC(F)F 400.7

C#Cc1ccc(O)cc1 + S -> Oc1ccc(S)cc1 + C#C: ΔH 44.4 kJ/mol
  broken: C-C in C#Cc1ccc(O)cc1 589.5, S-H in S 380.5
  formed: C-S in Oc1ccc(S)cc1 368.4, C-H in C#C 557.2

CC(C=O)CCS + [H][H] -> CC(C)C=O + CS: ΔH -36.7 kJ/mol
  broken: C-C in CC(C=O)CCS 350.9, H-H in [H][H] 435.4
  formed: C-H in CC(C)C=O 426.3, C-H in CS 396.7